Reaction enthalpies from bond strengths, calculated (gas phase, 298.15 K, bond dissociation enthalpies in kJ/mol, ±2 kJ/mol)

O=C1CC(=O)N(CF)C(=O)N1 + S -> FCS + O=C1CC(=O)NC(=O)N1: ΔH 10.0 kJ/mol
  broken: C-N in O=C1CC(=O)N(CF)C(=O)N1 451.2, S-H in S 380.5
  formed: C-S in FCS 317.3, N-H in O=C1CC(=O)NC(=O)N1 504.4

O=C1CC(=O)N(CO)C(=O)N1 + ClCl -> Cl + O=C1NC(=O)N(CO)C(=O)C1Cl: ΔH -86.6 kJ/mol
  broken: H-C in O=C1CC(=O)N(CO)C(=O)N1 383.4, Cl-Cl in ClCl 242.0
  formed: H-Cl in Cl 431.1, C-Cl in O=C1NC(=O)N(CO)C(=O)C1Cl 280.9